# Conformers, calculated (gas phase, atoms numbered as in the SMILES, hydrogens last, from a machine-learned potential, ±0.4 kJ/mol)

## CN(C)[C@H]1CCN(Br)C(=O)C1

conformer: shape, energy above the lowest (kJ/mol)
- 1: C1-N2-C4-C5 65°, 0.0
- 2: C1-N2-C4-C5 75°, 1.7
- 3: C1-N2-C4-C5 -75°, 11.0
- 4: C1-N2-C4-C5 -178°, 11.1
- 5: C1-N2-C4-C5 -65°, 14.3

## C[C@H](Cl)C[N+](=O)[O-]

- 1: C1-C2-C4-N5 -61°; C2-C4-N5-O6 -59°, 0.0
- 2: C1-C2-C4-N5 -176°; C2-C4-N5-O6 -131°, 1.3
- 3: C1-C2-C4-N5 62°; C2-C4-N5-O6 -74°, 8.0

## COCOC(=O)[C@H](O)NC(C)=O

- 1: C1-O2-C3-O4 70°; O2-C3-O4-C5 -178°; C3-O4-C5-O6 -3°; O4-C5-C7-O8 -62°; C5-C7-O8-H19 178°; hydrogen bond O8-H···O12 2.13 Å, 0.0
- 2: C1-O2-C3-O4 77°; O2-C3-O4-C5 -102°; C3-O4-C5-O6 9°; O4-C5-C7-O8 179°; C5-C7-O8-H19 -9°; hydrogen bond O8-H···O6 2.04 Å, 4.0
- 3: C1-O2-C3-O4 -64°; O2-C3-O4-C5 -78°; C3-O4-C5-O6 -7°; O4-C5-C7-O8 -2°; C5-C7-O8-H19 -57°; hydrogen bond O8-H···O12 2.23 Å, 5.3
- 4: C1-O2-C3-O4 68°; O2-C3-O4-C5 90°; C3-O4-C5-O6 14°; O4-C5-C7-O8 -161°; C5-C7-O8-H19 -16°; hydrogen bond O8-H···O6 2.09 Å, 7.2
- 5: C1-O2-C3-O4 69°; O2-C3-O4-C5 87°; C3-O4-C5-O6 2°; O4-C5-C7-O8 -12°; C5-C7-O8-H19 -58°; hydrogen bond O8-H···O12 2.20 Å, 8.3

## CC(=O)CSSCc1ccco1

- 1: C1-C2-C4-S5 -45°; C2-C4-S5-S6 -51°; C4-S5-S6-C7 -85°; S5-S6-C7-C8 57°; S6-C7-C8-C9 -111°, 0.0
- 2: C1-C2-C4-S5 -80°; C2-C4-S5-S6 -84°; C4-S5-S6-C7 82°; S5-S6-C7-C8 39°; S6-C7-C8-C9 -118°, 1.7
- 3: C1-C2-C4-S5 -76°; C2-C4-S5-S6 88°; C4-S5-S6-C7 87°; S5-S6-C7-C8 -60°; S6-C7-C8-C9 107°, 3.4
- 4: C1-C2-C4-S5 -49°; C2-C4-S5-S6 -49°; C4-S5-S6-C7 -84°; S5-S6-C7-C8 59°; S6-C7-C8-C9 74°, 4.7
- 5: C1-C2-C4-S5 -77°; C2-C4-S5-S6 171°; C4-S5-S6-C7 -90°; S5-S6-C7-C8 58°; S6-C7-C8-C9 -107°, 6.9

## N#CCC(=O)CC(=O)C(N)=O

- 1: C2-C3-C4-O5 -138°; C3-C4-C6-C7 131°; C4-C6-C7-O8 125°; C6-C7-C9-N10 180°; C7-C9-N10-H16 -179°, 0.0
- 2: C2-C3-C4-O5 158°; C3-C4-C6-C7 -58°; C4-C6-C7-O8 -5°; C6-C7-C9-N10 -180°; C7-C9-N10-H16 3°, 5.3
- 3: C2-C3-C4-O5 -4°; C3-C4-C6-C7 132°; C4-C6-C7-O8 123°; C6-C7-C9-N10 178°; C7-C9-N10-H16 -1°, 5.6

## CC[C@H](O)CC(=O)CCN

- 1: C1-C2-C3-O4 -63°; C2-C3-O4-H17 176°; C2-C3-C5-C6 -179°; C3-C5-C6-O7 -10°; C5-C6-C8-C9 179°; hydrogen bond O4-H···O7 2.06 Å, 0.0
- 2: C1-C2-C3-O4 -175°; C2-C3-O4-H17 173°; C2-C3-C5-C6 178°; C3-C5-C6-O7 0°; C5-C6-C8-C9 -174°; hydrogen bond O4-H···O7 2.10 Å, 2.5
- 3: C1-C2-C3-O4 62°; C2-C3-O4-H17 176°; C2-C3-C5-C6 -175°; C3-C5-C6-O7 -16°; C5-C6-C8-C9 171°; hydrogen bond O4-H···O7 2.07 Å, 3.2
- 4: C1-C2-C3-O4 -61°; C2-C3-O4-H17 -54°; C2-C3-C5-C6 65°; C3-C5-C6-O7 -91°; C5-C6-C8-C9 -132°; hydrogen bond O4-H···N10 1.97 Å, 4.7
- 5: C1-C2-C3-O4 -61°; C2-C3-O4-H17 176°; C2-C3-C5-C6 -179°; C3-C5-C6-O7 -9°; C5-C6-C8-C9 -94°; hydrogen bond O4-H···O7 2.08 Å, 11.5